## Computed deprotonation enthalpy by substituent (gas phase, 298.15 K, from a machine-learned potential, ±0.4 kcal/mol)

substituent: molecule | product | deprotonation enthalpy (kcal/mol)
methylsulfinyl: CS(=O)CP | CS(=O)[CH-]P | 361.4
methoxycarbonyl: COC(=O)CP | COC(=O)[CH-]P | 358.4
nitro: O=[N+]([O-])CP | O=[N+]([O-])[CH-]P | 345.0
cyano: N#CCP | N#C[CH-]P | 355.9
acetyl: CC(=O)CP | CC(=O)[CH-]P | 355.3
formyl: O=CCP | O=C[CH-]P | 353.0
carbamoyl: NC(=O)CP | NC(=O)[CH-]P | 360.2
carboxy: O=C(O)CP | O=C(O)[CH-]P | 355.7
methylsulfonyl: CS(=O)(=O)CP | CS(=O)(=O)[CH-]P | 353.2